**Tautomeric equilibria (computed, gas phase, 298.15 K, ±1.7 kJ/mol)**

tautomer A          tautomer B         ΔH (A to B) (kJ/mol)  ΔG (A to B) (kJ/mol)  B at equilibrium (%)
C=Cc1cc(=N)cc[nH]1  C=Cc1cc(N)ccn1     -65                   -64                   >99
CC(=CO)C1CO1        CC(C=O)C1CO1       -15                   -18                   >99
C=CC1CC1C=C(C)O     C=CC1CC1CC(C)=O    -32                   -34                   >99
C=CC1CC1CC(=C)O     C=CC1CC1CC(C)=O    -50                   -52                   >99
OC=CC=C(O)C1CO1     O=CCCC(=O)C1CO1    -60                   -60                   >99
O=C(CC=CO)C1CO1     O=CCCC(=O)C1CO1    -36                   -40                   >99
OC=CCC(O)=C1CO1     O=CCCC(=O)C1CO1    -136                  -136                  >99
O=CCC=C(O)C1CO1     O=CCCC(=O)C1CO1    -43                   -41                   >99
COCBC=[N+]([O-])O   COCBC[N+](=O)[O-]  -35                   -39                   >99
NC(O)CC=C(O)O       NC(O)CCC(=O)O      -84                   -87                   >99
CC(CCN)=C(O)O       CC(CCN)C(=O)O      -85                   -82                   >99
S=C1CC=C(C2CC2)S1   Sc1ccc(C2CC2)s1    -35                   -36                   >99
C=CN=CC=CC(=N)O     C=CN=CC=CC(N)=O    -43                   -49                   >99
CCC1=C(O)CCCC1      CCC1CCCCC1=O       -41                   -39                   >99
CCC1CCCC=C1O        CCC1CCCCC1=O       -45                   -45                   >99
OC(=S)CCl           O=C(S)CCl          -21                   -22                   >99
OC(S)=CCl           O=C(S)CCl          -59                   -60                   >99
C=C(O)NO            CC(O)=NO           -95                   -95                   >99
CC(O)N=O            CC(O)=NO           -99                   -99                   >99
CC(=O)NO            CC(O)=NO           5                     6                     9